# Heats of reaction, computed (gas phase, 298.15 K, ±0.7 kcal/mol)

reaction	type	heat of reaction (kcal/mol)	ΔG (kcal/mol)	log10 K
FCC(=Cc1ccc(Cl)cc1)C1CC1 + O (water) -> OC(CF)(Cc1ccc(Cl)cc1)C1CC1	addition of water to the C=C bond	-12.2	-0.3	0.3
C=C(C)C(O)C(=O)CCC(=O)O + ClCl (chlorine) -> C=C(C)C(O)(Cl)C(=O)CCC(=O)O + Cl (hydrogen chloride)	chlorination of a saturated carbon	-28.8	-27.5	20.2
CS(=O)(=O)C(Cl)Cl + ClCl (chlorine) -> O=S(=O)(CCl)C(Cl)Cl + Cl (hydrogen chloride)	chlorination of a saturated carbon	-21.0	-20.2	14.8
CCCC(C(=O)O)[Si](C)(C)C + ClCl (chlorine) -> CC(Cl)CC(C(=O)O)[Si](C)(C)C + Cl (hydrogen chloride)	chlorination of a saturated carbon	-32.7	-31.6	23.1